Proton affinities (calculated, isolated molecules, 298.15 K, machine-learned potential, ±0.03 eV)

**CC(=O)Nc1cccc(C(=O)CCl)c1**

ion formed: atom; proton affinity (eV)
- CC(=[OH+])Nc1cccc(C(=O)CCl)c1: O; 9.066
- CC(=O)Nc1cccc(C(=[OH+])CCl)c1: O; 9.051

**CC(=O)Nc1cccc(C(=O)CF)c1**

- CC(=[OH+])Nc1cccc(C(=O)CF)c1: O; 9.071
- CC(=O)Nc1cccc(C(=[OH+])CF)c1: O; 9.046